**Isomers (computed, gas phase, 298.15 K)**

C8H15OP (±0.2 kcal/mol)

| isomer | enthalpy above the lowest of these (kcal/mol) |
| --- | --- |
| CP(C)[C@@H](O)/C=C\C1CC1 | 0.0 |
| CP(C)[C@@H](O)/C=C/C1CC1 | 0.0 |

C10H20S (±0.2 kcal/mol)

| isomer | enthalpy above the lowest of these (kcal/mol) |
| --- | --- |
| CS[C@H]1CC[C@H](C(C)C)CC1 | 0.0 |
| CS[C@H]1CC[C@@H](C(C)C)CC1 | 1.4 |

C9H17N3O4 (±0.3 kcal/mol)

| isomer | enthalpy above the lowest of these (kcal/mol) |
| --- | --- |
| C=C[C@@H]1CN[C@@](N)([N+](=O)[O-])[C@H](CCO)OC1 | 0.0 |
| C=C[C@@H]1CN[C@](N)([N+](=O)[O-])[C@@H](CCO)OC1 | 0.7 |
| C=C[C@@H]1CN[C@@](N)([N+](=O)[O-])[C@@H](CCO)OC1 | 1.5 |
| C=C[C@@H]1CN[C@](N)([N+](=O)[O-])[C@H](CCO)OC1 | 1.7 |

C12H22N6O2 (±0.9 kcal/mol)

| isomer | enthalpy above the lowest of these (kcal/mol) |
| --- | --- |
| C[C@@](N)(Oc1nn[nH]n1)[C@H](O)[C@@H]1CC[C@H]2NCC[C@@H]2C1 | 0.0 |
| CNc1nc(C)c(N[C@@H]2CCCCO2)n1[C@@H](N)/C=N\O | 13.8 |